# Calculated geometry (isolated molecules, Å, at the energy minimum)

## CC/N=C/COC, C5H11NO

Rotational constants (GHz): 5.775, 1.180, 1.045

18
C5H11NO
C 1.453 0.913 -1.182
H 2.538 1.021 -1.166
C 0.365 0.420 0.813
O -1.424 -0.355 2.237
H -3.239 -0.904 1.546
H -1.921 -2.011 1.096
C -0.042 -0.451 1.965
N 1.095 -0.019 -0.125
H 0.464 -0.115 2.870
H 1.454 -0.618 -2.695
H 0.255 -1.482 1.754
H -0.003 1.454 0.836
H 1.335 1.028 -3.332
C 1.018 0.365 -2.530
C -2.203 -0.963 1.227
H -0.066 0.267 -2.573
H 1.015 1.904 -1.009
H -2.092 -0.453 0.267

## C=C[C@H](Br)O/C=C\c1ccccc1, C11H11BrO

Rotational constants (GHz): 1.291, 0.253, 0.230

24
C11H11BrO
O 0.401 0.870 -1.336
C 0.017 -0.746 2.593
C 1.076 1.497 -2.359
C 3.119 0.833 -1.113
H 4.194 0.833 -1.010
H -0.648 -2.107 4.117
C -2.231 -1.529 1.179
H -3.113 -1.831 0.630
C -0.848 -1.686 3.143
C -1.978 -2.075 2.430
C -1.691 -0.072 -0.720
H -2.661 -2.801 2.848
C 2.544 1.457 -2.138
C -0.230 -0.205 1.338
H 0.788 1.107 -3.334
Br 0.525 3.412 -2.495
H 0.890 -0.429 3.146
C -0.915 0.584 -1.588
H 3.129 1.977 -2.883
C -1.360 -0.595 0.606
H 2.535 0.312 -0.370
H -2.698 -0.258 -1.070
H -1.288 0.921 -2.545
H 0.443 0.533 0.929

## C[C@H]1C[C@H]2[C@H](CC[C@@H]2O[C@H]2CCS[C@H]2C(N)=O)N1, C13H22N2O2S

Rotational constants (GHz): 0.758, 0.220, 0.203

40
C13H22N2O2S
O -1.012 0.451 0.766
C -0.645 1.789 1.040
H 0.326 -2.503 0.232
O 1.325 0.760 3.105
H -1.435 -2.871 -1.455
C -0.285 -1.129 -2.069
N -0.631 0.016 3.967
H -2.173 -1.312 -1.044
H -0.007 2.914 2.770
H -1.930 2.498 -0.544
C -1.230 -1.858 -1.115
S -2.327 2.332 3.077
C 0.118 0.870 3.244
H 0.932 -1.881 -3.531
C 3.271 -1.874 -2.736
C -0.500 -1.791 0.223
C -1.739 2.699 0.510
H 2.158 -2.118 -0.935
N 0.818 -1.997 -2.532
C -0.602 2.025 2.563
C 1.856 -0.089 -1.563
H 0.334 2.016 0.612
H 3.207 -1.337 -3.684
H -0.185 -0.801 4.342
H 3.339 -2.940 -2.946
H 4.188 -1.565 -2.235
C 0.048 -0.370 0.259
H -0.820 -0.734 -2.932
H 2.057 0.495 -2.466
C 0.373 -0.009 -1.208
H 0.920 -0.266 0.909
H 2.506 0.278 -0.768
C -2.960 2.407 1.369
H -0.044 0.972 -1.434
H -1.438 3.741 0.627
H -3.404 1.452 1.101
C 2.063 -1.570 -1.877
H -1.632 0.096 3.954
H -3.712 3.190 1.317
H -1.130 -1.986 1.089